# Effects of one substituent, computed (gas phase, 298.15 K, machine-learned potential, ±2 kJ/mol)

## Bond dissociation enthalpy

substituent	molecule	product	bond dissociation enthalpy (kJ/mol)
tert-butyl	CC(=O)SCC(C)(C)C	[CH3] + CC(C)(C)CS[C]=O	349
2-thienyl	CC(=O)SCc1cccs1	[CH3] + O=[C]SCc1cccs1	352
isopropenyl	C=C(C)CSC(C)=O	C=C(C)CS[C]=O + [CH3]	349
cyano	CC(=O)SCC#N	[CH3] + N#CCS[C]=O	358
methylthio	CSCSC(C)=O	CSCS[C]=O + [CH3]	351
4-chlorophenyl	CC(=O)SCc1ccc(Cl)cc1	[CH3] + O=[C]SCc1ccc(Cl)cc1	353
fluoro	CC(=O)SCF	[CH3] + O=[C]SCF	348
ethynyl	C#CCSC(C)=O	C#CCS[C]=O + [CH3]	350
trimethylsilyl	CC(=O)SC[Si](C)(C)C	[CH3] + C[Si](C)(C)CS[C]=O	351
2-oxopropyl	CC(=O)CCSC(C)=O	CC(=O)CCS[C]=O + [CH3]	353
silyl	CC(=O)SC[SiH3]	[CH3] + O=[C]SC[SiH3]	352
propargyl	C#CCCSC(C)=O	C#CCCS[C]=O + [CH3]	350
difluoromethyl	CC(=O)SCC(F)F	[CH3] + O=[C]SCC(F)F	356
phenoxy	CC(=O)SCOc1ccccc1	[CH3] + O=[C]SCOc1ccccc1	349
trifluoromethoxy	CC(=O)SCOC(F)(F)F	[CH3] + O=[C]SCOC(F)(F)F	352
hydroxymethyl	CC(=O)SCCO	[CH3] + O=[C]SCCO	350
nitro	CC(=O)SC[N+](=O)[O-]	[CH3] + O=[C]SC[N+](=O)[O-]	358
4-(trifluoromethyl)phenyl	CC(=O)SCc1ccc(C(F)(F)F)cc1	[CH3] + O=[C]SCc1ccc(C(F)(F)F)cc1	353
acetoxy	CC(=O)OCSC(C)=O	CC(=O)OCS[C]=O + [CH3]	354
formyl	CC(=O)SCC=O	[CH3] + O=[C]SCC=O	354

substituent	molecule	product	bond dissociation enthalpy (kJ/mol)
methoxy	COc1cccc(NC(=O)Cc2ccccc2)c1	COc1cccc([N]C(=O)Cc2ccccc2)c1 + [H]	399
cyano	N#Cc1cccc(NC(=O)Cc2ccccc2)c1	N#Cc1cccc([N]C(=O)Cc2ccccc2)c1 + [H]	410
hydroxy	O=C(Cc1ccccc1)Nc1cccc(O)c1	O=C(Cc1ccccc1)[N]c1cccc(O)c1 + [H]	407
fluoro	O=C(Cc1ccccc1)Nc1cccc(F)c1	O=C(Cc1ccccc1)[N]c1cccc(F)c1 + [H]	416
H	O=C(Cc1ccccc1)Nc1ccccc1	O=C(Cc1ccccc1)[N]c1ccccc1 + [H]	412
hydroxymethyl	O=C(Cc1ccccc1)Nc1cccc(CO)c1	O=C(Cc1ccccc1)[N]c1cccc(CO)c1 + [H]	411
aminomethyl	NCc1cccc(NC(=O)Cc2ccccc2)c1	NCc1cccc([N]C(=O)Cc2ccccc2)c1 + [H]	410
ethyl	CCc1cccc(NC(=O)Cc2ccccc2)c1	CCc1cccc([N]C(=O)Cc2ccccc2)c1 + [H]	399
methyl	Cc1cccc(NC(=O)Cc2ccccc2)c1	Cc1cccc([N]C(=O)Cc2ccccc2)c1 + [H]	411
bromo	O=C(Cc1ccccc1)Nc1cccc(Br)c1	O=C(Cc1ccccc1)[N]c1cccc(Br)c1 + [H]	416
chloro	O=C(Cc1ccccc1)Nc1cccc(Cl)c1	O=C(Cc1ccccc1)[N]c1cccc(Cl)c1 + [H]	415
ethynyl	C#Cc1cccc(NC(=O)Cc2ccccc2)c1	C#Cc1cccc([N]C(=O)Cc2ccccc2)c1 + [H]	415
mercapto	O=C(Cc1ccccc1)Nc1cccc(S)c1	O=C(Cc1ccccc1)[N]c1cccc(S)c1 + [H]	403
vinyl	C=Cc1cccc(NC(=O)Cc2ccccc2)c1	C=Cc1cccc([N]C(=O)Cc2ccccc2)c1 + [H]	413
amino	Nc1cccc(NC(=O)Cc2ccccc2)c1	Nc1cccc([N]C(=O)Cc2ccccc2)c1 + [H]	403
formyl	O=Cc1cccc(NC(=O)Cc2ccccc2)c1	O=Cc1cccc([N]C(=O)Cc2ccccc2)c1 + [H]	418
methylthio	CSc1cccc(NC(=O)Cc2ccccc2)c1	CSc1cccc([N]C(=O)Cc2ccccc2)c1 + [H]	399

## Oxime formation with NO

substituent	molecule	product	reaction enthalpy (kJ/mol)
hydroxy	CC#CCC(=O)C(O)O	CC#CCC(=NO)C(O)O + O	-44
phenyl	CC#CCC(=O)C(O)c1ccccc1	CC#CCC(=NO)C(O)c1ccccc1 + O	-37
fluoro	CC#CCC(=O)C(O)F	CC#CCC(=NO)C(O)F + O	-48
H	CC#CCC(=O)CO	CC#CCC(CO)=NO + O	-39
4-methylphenyl	CC#CCC(=O)C(O)c1ccc(C)cc1	CC#CCC(=NO)C(O)c1ccc(C)cc1 + O	-36
nitro	CC#CCC(=O)C(O)[N+](=O)[O-]	CC#CCC(=NO)C(O)[N+](=O)[O-] + O	-47
ethynyl	C#CC(O)C(=O)CC#CC	C#CC(O)C(CC#CC)=NO + O	-38